# Proton affinities (computed, isolated molecules, 298.15 K, ±0.02 eV)

## CN(C)c1coc(CN)n1

ion formed: atom | proton affinity (eV)
CN(C)c1coc(CN)[nH+]1: N | 9.809
C[NH+](C)c1coc(CN)n1: N | 9.522
CN(C)c1coc(C[NH3+])n1: N | 9.518

## CC(C)CN=CCC(N)=O

CC(C)C[NH+]=CCC(N)=O: N | 10.107

## CC(=O)NN1CCC(C(C)C)C1

CC(=O)N[NH+]1CCC(C(C)C)C1: N | 9.841
CC(=[OH+])NN1CCC(C(C)C)C1: O | 9.692

## CC(C)(C)c1coc(S(C)(=O)=O)n1

CC(C)(C)c1coc(S(C)(=O)=O)[nH+]1: N | 9.194
CC(C)(C)c1coc(S(C)(=O)=[OH+])n1: O | 8.376

## C1=CN(C2CCC2)C=CN1

C1=C[NH+](C2CCC2)C=CN1: N | 10.024
C1=CN(C2CCC2)C=C[NH2+]1: N | 9.685

## COP(=O)(OC)OCCCS

COP(=[OH+])(OC)OCCCS: O | 9.528
COP(=O)(OC)OCCC[SH2+]: S | 8.782
COP(=O)(OC)[OH+]CCCS: O | 8.487
COP(=O)(OCCCS)[OH+]C: O | 7.984

## CC(=O)NCCCCCC(C)(C)C

CC(=[OH+])NCCCCCC(C)(C)C: O | 9.367

## C[Si](C)(C)C(CO)CO

C[Si](C)(C)C(CO)C[OH2+]: O | 9.151

## C=COC(=O)CS(C)(=O)=O

C=COC(=[OH+])CS(C)(=O)=O: O | 8.556
C=COC(=O)CS(C)(=O)=[OH+]: O | 8.524

## CSc1cc(C)cc(Cc2ccccc2)n1

CSc1cc(C)cc(Cc2ccccc2)[nH+]1: N | 10.191
C[SH+]c1cc(C)cc(Cc2ccccc2)n1: S | 8.872